**Computed conformers (isolated molecules, atoms numbered as in the SMILES, hydrogens last, from a machine-learned potential, ±0.1 kcal/mol)**

COc1[nH]c(/C=N\c2nnon2)c2c1[C@@H]1CCCCC[C@H]1C2

conformer	shape	ΔE (kcal/mol)
1	C1-O2-C3-N4 0°; N4-C5-C6-N7 0°; C6-N7-C8-N9 -179°; hydrogen bond N4-H···N12 1.85 Å	0.00
2	C1-O2-C3-N4 -2°; N4-C5-C6-N7 -1°; C6-N7-C8-N9 3°; hydrogen bond N4-H···N9 1.88 Å	1.32
3	C1-O2-C3-N4 -1°; N4-C5-C6-N7 -1°; C6-N7-C8-N9 2°; hydrogen bond N4-H···N9 1.88 Å	1.64
4	C1-O2-C3-N4 133°; N4-C5-C6-N7 0°; C6-N7-C8-N9 0°; hydrogen bond N4-H···N9 1.93 Å	2.83

C#Cc1ccccc1OC(=O)C1(C#N)CCC1

conformer	shape	ΔE (kcal/mol)
1	C7-C8-O9-C10 109°; C8-O9-C10-O11 -3°; O9-C10-C12-C13 53°	0.00
2	C7-C8-O9-C10 105°; C8-O9-C10-O11 -4°; O9-C10-C12-C13 34°	0.42
3	C7-C8-O9-C10 104°; C8-O9-C10-O11 -9°; O9-C10-C12-C13 -66°	0.96
4	C7-C8-O9-C10 105°; C8-O9-C10-O11 -7°; O9-C10-C12-C13 171°	1.58

CCC(=O)C[SiH3]

conformer	shape	ΔE (kcal/mol)
1	C1-C2-C3-O4 5°; C2-C3-C5-Si6 93°	0.00
2	C1-C2-C3-O4 0°; C2-C3-C5-Si6 -180°	0.92
3	C1-C2-C3-O4 98°; C2-C3-C5-Si6 -95°	1.14
4	C1-C2-C3-O4 118°; C2-C3-C5-Si6 110°	1.54
5	C1-C2-C3-O4 91°; C2-C3-C5-Si6 173°	2.14

16
CCC(=O)C[SiH3] conformer 1, 0.00 kcal/mol
C -2.289 0.376 0.888
C -1.037 0.728 0.110
C -0.342 -0.479 -0.481
O -0.811 -1.594 -0.402
C 0.987 -0.232 -1.143
Si 2.400 -0.492 0.073
H -3.019 -0.111 0.245
H -2.059 -0.315 1.697
H -2.742 1.270 1.313
H -1.258 1.409 -0.716
H -0.310 1.255 0.735
H 1.115 -0.945 -1.958
H 1.050 0.784 -1.536
H 3.679 -0.191 -0.597
H 2.233 0.420 1.222
H 2.402 -1.884 0.552

16
CCC(=O)C[SiH3] conformer 2, 0.92 kcal/mol
C -1.112 2.387 -0.012
C -1.113 0.929 0.407
C 0.083 0.156 -0.097
O 0.946 0.679 -0.772
C 0.170 -1.307 0.273
Si 1.718 -2.104 -0.435
H -1.102 2.477 -1.096
H -0.226 2.894 0.364
H -1.993 2.896 0.372
H -1.133 0.826 1.495
H -2.009 0.411 0.052
H 0.144 -1.402 1.362
H -0.729 -1.819 -0.083
H 2.927 -1.457 0.099
H 1.724 -3.524 -0.024
H 1.706 -2.041 -1.905

16
CCC(=O)C[SiH3] conformer 3, 1.14 kcal/mol
C -0.626 -2.043 0.924
C -0.259 -1.303 -0.362
C 0.814 -0.276 -0.084
O 1.985 -0.507 -0.301
C 0.367 1.047 0.478
Si 0.133 2.306 -0.903
H -1.388 -2.794 0.728
H -1.015 -1.361 1.679
H 0.248 -2.543 1.337
H -1.143 -0.809 -0.772
H 0.128 -1.999 -1.103
H -0.574 0.951 1.021
H 1.136 1.429 1.149
H -0.852 1.793 -1.876
H -0.371 3.568 -0.330
H 1.416 2.542 -1.585

16
CCC(=O)C[SiH3] conformer 4, 1.54 kcal/mol
C -0.806 -1.645 0.516
C 0.021 -0.789 1.474
C 0.265 0.605 0.945
O -0.142 1.587 1.530
C 1.029 0.740 -0.349
Si -0.072 1.320 -1.762
H -1.782 -1.195 0.338
H -0.312 -1.767 -0.446
H -0.963 -2.636 0.937
H -0.479 -0.690 2.435
H 0.992 -1.261 1.639
H 1.785 1.514 -0.211
H 1.527 -0.189 -0.626
H 0.741 1.410 -2.990
H -1.167 0.356 -1.985
H -0.638 2.640 -1.444

CSC/N=C\CNC(C)=O

conformer	shape	ΔE (kcal/mol)
1	C1-S2-C3-N4 -59°; S2-C3-N4-C5 -75°; N4-C5-C6-N7 100°; C5-C6-N7-C8 90°; C6-N7-C8-C9 -174°	0.00
2	C1-S2-C3-N4 57°; S2-C3-N4-C5 96°; N4-C5-C6-N7 -74°; C5-C6-N7-C8 -149°; C6-N7-C8-C9 -178°	0.43
3	C1-S2-C3-N4 64°; S2-C3-N4-C5 77°; N4-C5-C6-N7 120°; C5-C6-N7-C8 -78°; C6-N7-C8-C9 178°	0.64

CC(=O)[C@@H]1NCC[C@@H]1NN

conformer	shape	ΔE (kcal/mol)
1	C1-C2-C4-N5 -35°; C7-C8-N9-N10 66°; C8-N9-N10-H22 84°; hydrogen bond N9-H···O3 2.19 Å	0.00
2	C1-C2-C4-N5 -151°; C7-C8-N9-N10 61°; C8-N9-N10-H22 84°	0.17
3	C1-C2-C4-N5 -163°; C7-C8-N9-N10 -45°; C8-N9-N10-H22 -83°; hydrogen bond N5-H···O3 2.20 Å	0.59
4	C1-C2-C4-N5 25°; C7-C8-N9-N10 71°; C8-N9-N10-H22 -84°	0.69

CC(=O)[C@@H]1NCC[C@H]1NN

conformer	shape	ΔE (kcal/mol)
1	C1-C2-C4-N5 -171°; C7-C8-N9-N10 -59°; C8-N9-N10-H22 33°	0.00
2	C1-C2-C4-N5 -162°; C7-C8-N9-N10 -66°; C8-N9-N10-H22 -154°; hydrogen bond N5-H···O3 2.18 Å	0.37
3	C1-C2-C4-N5 11°; C7-C8-N9-N10 -74°; C8-N9-N10-H22 153°	0.88
4	C1-C2-C4-N5 28°; C7-C8-N9-N10 175°; C8-N9-N10-H22 -29°	1.21